Conformers of N#C[C@H]1CCN(C#N)C(=O)C1 (computed, isolated molecules, atoms numbered as in the SMILES, hydrogens last, machine-learned potential, ±0.1 kcal/mol)

conformer: shape; ΔE (kcal/mol)
- 1: differs in other angles; 0.00
- 2: differs in other angles; 2.23
- 3: differs in other angles; 3.30